Enthalpies of isomers, calculated (gas phase, 298.15 K)

C16H21FO3 (±1.3 kJ/mol)

{"isomer": "CO[C@H]1CC[C@H](CC(=O)c2ccccc2OCCF)C1", "enthalpy_above_the_lowest_of_these_kj_per_mol": 3}
{"isomer": "CO[C@H]1CC[C@@H](CC(=O)c2ccccc2OCCF)C1", "enthalpy_above_the_lowest_of_these_kj_per_mol": 0}

C11H13NO2 (±1 kJ/mol)

{"isomer": "NCC/C=C\\c1cccc(C(=O)O)c1", "enthalpy_above_the_lowest_of_these_kj_per_mol": 8}
{"isomer": "NCC/C=C/c1cccc(C(=O)O)c1", "enthalpy_above_the_lowest_of_these_kj_per_mol": 0}

C4H7NO (±1.2 kJ/mol)

{"isomer": "C#C[C@](C)(N)O", "enthalpy_above_the_lowest_of_these_kj_per_mol": 133}
{"isomer": "C=C(N)/C=C\\O", "enthalpy_above_the_lowest_of_these_kj_per_mol": 49}
{"isomer": "N#CCCCO", "enthalpy_above_the_lowest_of_these_kj_per_mol": 0}

C7H15NS (±0.8 kJ/mol)

{"isomer": "CS/C=N\\CC(C)(C)C", "enthalpy_above_the_lowest_of_these_kj_per_mol": 6}
{"isomer": "CS/C=N/CC(C)(C)C", "enthalpy_above_the_lowest_of_these_kj_per_mol": 0}

C18H31N3O2S (±4 kJ/mol)

{"isomer": "CC[C@]1(COC)C[C@H](/C(=C\\COc2nnns2)C(C)(C)C)C[C@H]1C", "enthalpy_above_the_lowest_of_these_kj_per_mol": 238}
{"isomer": "C=C[C@]1(C(=O)O)C[C@@H]2CN[C@H](NCC3CCSCC3)CCC[C@H]2N1", "enthalpy_above_the_lowest_of_these_kj_per_mol": 28}
{"isomer": "O=C(N[C@H]1C[C@H]2CCCN[C@@H]2CS1)[C@@H]1CCC[C@@H]2NCC[C@@H]2CO1", "enthalpy_above_the_lowest_of_these_kj_per_mol": 0}

C12H18N4O2 (±1.2 kJ/mol)

{"isomer": "CN(c1c[nH]cn1)[C@H]1C[C@H](/C=N\\O)[C@@H]2COC[C@H]21", "enthalpy_above_the_lowest_of_these_kj_per_mol": 51}
{"isomer": "CN(c1c[nH]cn1)[C@H]1C[C@H](/C=N/O)[C@@H]2COC[C@H]21", "enthalpy_above_the_lowest_of_these_kj_per_mol": 50}
{"isomer": "CN(c1c[nH]cn1)[C@H]1C[C@H](/C=N/O)[C@H]2COC[C@@H]21", "enthalpy_above_the_lowest_of_these_kj_per_mol": 35}
{"isomer": "CN(c1c[nH]cn1)[C@H]1C[C@H](/C=N\\O)[C@@H]2COC[C@@H]21", "enthalpy_above_the_lowest_of_these_kj_per_mol": 0}